Reaction enthalpies from bond strengths, calculated (gas phase, 298.15 K, bond dissociation enthalpies in kcal/mol, ±0.7 kcal/mol)

CC(C)(C)c1cccc(NC(=O)CC2CC2)c1 + ammonia (N) → aminomethylcyclopropane (NCC1CC1) + CC(C)(C)c1cccc(NC=O)c1: ΔH 15.6 kcal/mol
  broken: C-C in CC(C)(C)c1cccc(NC(=O)CC2CC2)c1 85.2, N-H in ammonia (N) 107.2
  formed: C-N in aminomethylcyclopropane (NCC1CC1) 83.0, C-H in CC(C)(C)c1cccc(NC=O)c1 93.8

CC(C)(C)c1cccc(NC(=O)CC=O)c1 + chlorine (ClCl) → hydrogen chloride (Cl) + CC(C)(C)c1cc(NC(=O)CC=O)ccc1Cl: ΔH -25.8 kcal/mol
  broken: H-C in CC(C)(C)c1cccc(NC(=O)CC=O)c1 112.0, Cl-Cl in chlorine (ClCl) 57.8
  formed: H-Cl in hydrogen chloride (Cl) 103.0, C-Cl in CC(C)(C)c1cc(NC(=O)CC=O)ccc1Cl 92.6

CC(C)(C)c1cccc(NC(=O)CCN)c1 + hydrogen fluoride (F) → NCCC(=O)F + CC(C)(C)c1cccc(N)c1: ΔH 10.5 kcal/mol
  broken: C-N in CC(C)(C)c1cccc(NC(=O)CCN)c1 85.3, F-H in hydrogen fluoride (F) 136.3
  formed: C-F in NCCC(=O)F 120.8, N-H in CC(C)(C)c1cccc(N)c1 90.3